Calculated vibrations (isolated molecules, harmonic):

CCO[C@H]1Cc2c(O[C@H]3CC[C@@H]4OCC[C@H]4C3)c[nH]c2CO1, C17H25NO4

Harmonic vibrations (cm^-1): 14, 38, 42, 48, 60, 78, 84, 129, 132, 177, 183, 204, 212, 240, 259, 264, 287, 310, 342, 349, 358, 370, 412, 435, 447, 480, 487, 522, 537, 596, 612, 623, 652, 663, 682, 692, 729, 766, 800, 806, 820, 833, 872, 878, 886, 932, 937, 939, 949, 985, 1003, 1019, 1021, 1025, 1045, 1063, 1071, 1092, 1100, 1106, 1110, 1121, 1132, 1149, 1155, 1162, 1178, 1190, 1201, 1214, 1217, 1235, 1241, 1256, 1264, 1270, 1279, 1286, 1312, 1318, 1324, 1332, 1338, 1346, 1358, 1374, 1382, 1385, 1386, 1391, 1408, 1410, 1416, 1421, 1425, 1429, 1465, 1485, 1493, 1497, 1502, 1503, 1504, 1505, 1510, 1521, 1535, 1548, 1579, 1662, 2933, 2988, 3003, 3004, 3034, 3039, 3040, 3043, 3043, 3044, 3045, 3056, 3056, 3083, 3090, 3097, 3097, 3098, 3098, 3102, 3118, 3120, 3133, 3280, 3698
Zero-point energy: 257.0 kcal/mol
Entropy at 298.15 K (vibrations below 60 cm^-1 counted as 60): 617.3 J/(mol K)
Rotational constants (GHz): 0.672, 0.105, 0.103

CCO[C@H]1Cc2cc(CNc3nnco3)cnc2CN1, C13H17N5O2

Harmonic vibrations (cm^-1): 17, 23, 44, 52, 70, 79, 119, 147, 153, 189, 218, 233, 262, 280, 315, 342, 357, 387, 407, 433, 447, 486, 522, 547, 559, 594, 624, 640, 715, 726, 736, 745, 753, 786, 812, 819, 819, 889, 922, 933, 949, 951, 962, 974, 987, 992, 1008, 1047, 1058, 1088, 1096, 1120, 1146, 1151, 1167, 1174, 1191, 1223, 1232, 1246, 1251, 1263, 1282, 1288, 1302, 1304, 1347, 1353, 1366, 1376, 1392, 1403, 1410, 1433, 1457, 1470, 1476, 1485, 1487, 1493, 1505, 1509, 1537, 1538, 1575, 1617, 1649, 1667, 2995, 3000, 3033, 3042, 3049, 3065, 3075, 3089, 3110, 3129, 3132, 3133, 3141, 3178, 3304, 3538, 3607
Zero-point energy: 191.3 kcal/mol
Entropy at 298.15 K (vibrations below 60 cm^-1 counted as 60): 568.9 J/(mol K)
Rotational constants (GHz): 0.527, 0.191, 0.160

CCO[C@H]1Cc2cccc(C(F)(F)F)c2C1, C12H13F3O

Harmonic vibrations (cm^-1): 34, 50, 69, 72, 107, 140, 174, 194, 241, 255, 288, 311, 335, 347, 382, 474, 485, 506, 510, 551, 584, 613, 630, 669, 736, 749, 802, 825, 842, 881, 909, 920, 926, 934, 994, 1038, 1074, 1083, 1099, 1135, 1155, 1159, 1172, 1174, 1189, 1189, 1205, 1219, 1238, 1248, 1289, 1308, 1315, 1348, 1361, 1367, 1385, 1410, 1446, 1481, 1491, 1493, 1497, 1509, 1520, 1533, 1646, 1656, 2978, 2990, 3028, 3038, 3042, 3051, 3110, 3114, 3131, 3138, 3184, 3202, 3220
Zero-point energy: 144.7 kcal/mol
Entropy at 298.15 K (vibrations below 60 cm^-1 counted as 60): 504.3 J/(mol K)
Rotational constants (GHz): 0.818, 0.329, 0.248

CCO[C@H]1Cc2ccncc2[C@H]1NC(C)=O, C12H16N2O2

Harmonic vibrations (cm^-1): 30, 40, 47, 64, 75, 83, 103, 163, 200, 209, 252, 270, 285, 310, 375, 396, 455, 489, 492, 510, 536, 603, 628, 637, 670, 745, 764, 809, 824, 845, 856, 891, 936, 951, 968, 983, 995, 1012, 1023, 1055, 1060, 1082, 1130, 1145, 1162, 1179, 1191, 1202, 1223, 1237, 1254, 1262, 1282, 1306, 1311, 1330, 1352, 1373, 1375, 1408, 1410, 1445, 1451, 1471, 1481, 1493, 1494, 1509, 1517, 1534, 1542, 1622, 1649, 1740, 2996, 3032, 3034, 3047, 3051, 3058, 3062, 3106, 3131, 3137, 3142, 3150, 3171, 3176, 3195, 3646
Zero-point energy: 168.6 kcal/mol
Entropy at 298.15 K (vibrations below 60 cm^-1 counted as 60): 529.8 J/(mol K)
Rotational constants (GHz): 0.528, 0.499, 0.298

CCO[C@H]1Cc2nc(C)nnc2[C@@H]1NC, C10H16N4O

Harmonic vibrations (cm^-1): 38, 58, 67, 88, 103, 118, 131, 174, 193, 238, 250, 253, 290, 326, 336, 394, 402, 431, 485, 528, 549, 627, 631, 744, 760, 783, 811, 824, 864, 886, 918, 966, 974, 1000, 1018, 1048, 1063, 1070, 1077, 1133, 1141, 1154, 1158, 1177, 1190, 1209, 1215, 1250, 1294, 1309, 1312, 1334, 1355, 1370, 1386, 1407, 1413, 1443, 1444, 1456, 1463, 1486, 1489, 1490, 1493, 1504, 1509, 1526, 1534, 1599, 1628, 2991, 2991, 3014, 3017, 3030, 3052, 3057, 3068, 3099, 3125, 3130, 3133, 3139, 3143, 3170, 3514
Zero-point energy: 164.5 kcal/mol
Entropy at 298.15 K (vibrations below 60 cm^-1 counted as 60): 513.7 J/(mol K)
Rotational constants (GHz): 0.786, 0.446, 0.330

CCO[C@H]1Cc2nonc2[C@H]1C(C)=O, C9H12N2O3

Harmonic vibrations (cm^-1): 44, 56, 62, 99, 130, 138, 148, 186, 254, 262, 303, 320, 333, 416, 460, 476, 526, 577, 610, 665, 698, 740, 784, 824, 829, 838, 872, 885, 910, 968, 1022, 1031, 1044, 1071, 1080, 1148, 1158, 1167, 1195, 1216, 1242, 1255, 1279, 1292, 1316, 1352, 1378, 1398, 1410, 1435, 1452, 1469, 1480, 1492, 1494, 1508, 1530, 1557, 1650, 1774, 3006, 3010, 3048, 3051, 3064, 3074, 3117, 3121, 3133, 3138, 3138, 3168
Zero-point energy: 130.6 kcal/mol
Entropy at 298.15 K (vibrations below 60 cm^-1 counted as 60): 481.8 J/(mol K)
Rotational constants (GHz): 1.394, 0.480, 0.407